## Bond dissociation enthalpies (calculated, gas phase, 298.15 K, some bonds left out, ±2 kJ/mol)

### CC(C)C(OC(F)(F)F)c1ccccc1

bond  radicals formed                      bond dissociation enthalpy (kJ/mol)
C-C   C[CH]C + FC(F)(F)O[CH]c1ccccc1       324.8
C-O   CC(C)[CH]c1ccccc1 + [O]C(F)(F)F      370.6
C-C   [CH3] + C[CH]C(OC(F)(F)F)c1ccccc1    375.9
C-H   CC(C)[C](OC(F)(F)F)c1ccccc1 + [H]    381.2
C-H   C[C](C)C(OC(F)(F)F)c1ccccc1 + [H]    410.0
C-H   [CH2]C(C)C(OC(F)(F)F)c1ccccc1 + [H]  427.0
C-C   CC(C)[CH]OC(F)(F)F + [c]1ccccc1      428.6
C-O   CC(C)C([O])c1ccccc1 + F[C](F)F       441.4
C-H   CC(C)C(OC(F)(F)F)c1c[c]ccc1 + [H]    472.2
C-H   CC(C)C(OC(F)(F)F)c1[c]cccc1 + [H]    472.5
C-H   CC(C)C(OC(F)(F)F)c1cc[c]cc1 + [H]    472.7
C-F   CC(C)C(O[C](F)F)c1ccccc1 + [F]       533.9

### COP(=O)(O)OCc1ccc([N+](=O)[O-])cc1

bond  radicals formed                               bond dissociation enthalpy (kJ/mol)
C-N   COP(=O)(O)OCc1cc[c]cc1 + O=[N+][O-]           307.0
C-O   COP([O])(=O)O + [CH2]c1ccc([N+](=O)[O-])cc1   330.6
C-H   COP(=O)(O)O[CH]c1ccc([N+](=O)[O-])cc1 + [H]   357.3
C-O   [CH3] + [O]P(=O)(O)OCc1ccc([N+](=O)[O-])cc1   386.2
C-H   [CH2]OP(=O)(O)OCc1ccc([N+](=O)[O-])cc1 + [H]  419.2
C-C   [CH2]OP(=O)(O)OC + O=[N+]([O-])c1cc[c]cc1     433.6
O-P   CO[P](=O)O + [O]Cc1ccc([N+](=O)[O-])cc1       473.2
O-P   C[O] + O=[N+]([O-])c1ccc(CO[P](=O)O)cc1       473.9
C-H   COP(=O)(O)OCc1[c]cc([N+](=O)[O-])cc1 + [H]    477.8
O-H   COP([O])(=O)OCc1ccc([N+](=O)[O-])cc1 + [H]    482.5
C-H   COP(=O)(O)OCc1c[c]c([N+](=O)[O-])cc1 + [H]    483.3
O-P   CO[P](=O)OCc1ccc([N+](=O)[O-])cc1 + [OH]      518.6

### C=CN(C)CC(=O)O

bond  radicals formed           bond dissociation enthalpy (kJ/mol)
C-N   C=C[N]C + [CH2]C(=O)O     270.9
C-N   C=C[N]CC(=O)O + [CH3]     296.0
C-H   C=CN(C)[CH]C(=O)O + [H]   335.2
C-C   [CH2]N(C)C=C + O=[C]O     341.7
C-H   [CH2]N(C=C)CC(=O)O + [H]  387.2
C-N   [CH]=C + C[N]CC(=O)O      396.9
C-H   C=[C]N(C)CC(=O)O + [H]    448.1
C-O   C=CN(C)C[C]=O + [OH]      450.4
C-H   [CH]=CN(C)CC(=O)O + [H]   470.7

### NCCc1cccc(C=O)c1

bond  radicals formed              bond dissociation enthalpy (kJ/mol)
C-C   [CH2]N + [CH2]c1cccc(C=O)c1  298.2
C-N   [NH2] + [CH2]Cc1cccc(C=O)c1  363.7
C-H   NC[CH]c1cccc(C=O)c1 + [H]    374.7
C-H   NCCc1cccc([C]=O)c1 + [H]     380.5
C-H   N[CH]Cc1cccc(C=O)c1 + [H]    385.3
C-C   NCCc1c[c]ccc1 + [CH]=O       414.6
N-H   [NH]CCc1cccc(C=O)c1 + [H]    418.9
C-C   [CH2]CN + O=Cc1c[c]ccc1      436.2
C-H   NCCc1[c]ccc(C=O)c1 + [H]     471.4
C-H   NCCc1c[c]cc(C=O)c1 + [H]     471.9
C-H   NCCc1[c]c(C=O)ccc1 + [H]     473.8
C-H   NCCc1cc[c]c(C=O)c1 + [H]     475.2